# Acidities, calculated (gas phase, 298.15 K, ±2 kJ/mol)

## O=Cc1ncnc(O)n1

ion formed: atom, deprotonation enthalpy (kJ/mol)
O=Cc1ncnc([O-])n1: O, 1354

## CN(C)CC#CCO

CN(C)CC#CC[O-]: O, 1548